Interaction energies of pyridine (c1ccncc1) and toluene (Cc1ccccc1), C···C (computed, isolated molecules, molecules kept rigid in the shapes that they have in contact, zero with the same shapes far apart, machine-learned potential, ±0.4 kJ/mol):

distance (Å)  interaction energy (kJ/mol)
2.93          -8
3.13          -16
3.33          -17
3.53          -16
3.73          -14
4.03          -11
4.33          -8
4.83          -5
5.33          -3
6.33          -1
7.33          -1
9.33          0